Conformers, calculated (isolated molecules, atoms numbered as in the SMILES, hydrogens last, machine-learned potential, ±0.4 kJ/mol)

NC(=O)COCF

| conformer | shape | ΔE (kJ/mol) |
| --- | --- | --- |
| 1 | H8-N1-C2-O3 -178°; N1-C2-C4-O5 2°; C2-C4-O5-C6 176°; C4-O5-C6-F7 70° | 0.0 |
| 2 | H8-N1-C2-O3 169°; N1-C2-C4-O5 6°; C2-C4-O5-C6 99°; C4-O5-C6-F7 -75° | 1.3 |
| 3 | H8-N1-C2-O3 -179°; N1-C2-C4-O5 -172°; C2-C4-O5-C6 -76°; C4-O5-C6-F7 -72° | 11.5 |

CC(=O)Nc1ccc2ccc(O)cc2n1

| conformer | shape | ΔE (kJ/mol) |
| --- | --- | --- |
| 1 | C1-C2-N4-C5 -178°; C2-N4-C5-C6 -1°; C10-C11-O12-H24 -180° | 0.0 |
| 2 | C1-C2-N4-C5 -178°; C2-N4-C5-C6 0°; C10-C11-O12-H24 0° | 3.5 |
| 3 | C1-C2-N4-C5 -1°; C2-N4-C5-C6 -179°; C10-C11-O12-H24 -180° | 11.7 |
| 4 | C1-C2-N4-C5 -1°; C2-N4-C5-C6 -179°; C10-C11-O12-H24 0° | 15.1 |
| 5 | C1-C2-N4-C5 1°; C2-N4-C5-C6 -1°; C10-C11-O12-H24 -180° | 19.5 |

C=CC[C@H]1N[C@H]1CO

| conformer | shape | ΔE (kJ/mol) |
| --- | --- | --- |
| 1 | C1-C2-C3-C4 120°; C2-C3-C4-N5 78°; N5-C6-C7-O8 16°; C6-C7-O8-H19 -25°; hydrogen bond O8-H···N5 2.05 Å | 0.0 |
| 2 | C1-C2-C3-C4 -118°; C2-C3-C4-N5 -158°; N5-C6-C7-O8 17°; C6-C7-O8-H19 -26°; hydrogen bond O8-H···N5 2.05 Å | 0.8 |
| 3 | C1-C2-C3-C4 6°; C2-C3-C4-N5 -158°; N5-C6-C7-O8 16°; C6-C7-O8-H19 -25°; hydrogen bond O8-H···N5 2.05 Å | 0.9 |
| 4 | C1-C2-C3-C4 -118°; C2-C3-C4-N5 -152°; N5-C6-C7-O8 -66°; C6-C7-O8-H19 54° | 1.9 |
| 5 | C1-C2-C3-C4 -117°; C2-C3-C4-N5 81°; N5-C6-C7-O8 16°; C6-C7-O8-H19 -24°; hydrogen bond O8-H···N5 2.04 Å | 2.1 |

CC(C)(C)NC(=O)N1CC[C@H]2O[C@]21N

| conformer | shape | ΔE (kJ/mol) |
| --- | --- | --- |
| 1 | C1-C2-N5-C6 -179°; C2-N5-C6-O7 0°; N5-C6-N8-C9 -160°; O12-C13-N14-H30 -154°; hydrogen bond N5-H···N14 1.99 Å | 0.0 |
| 2 | C1-C2-N5-C6 -59°; C2-N5-C6-O7 -7°; N5-C6-N8-C9 24°; O12-C13-N14-H30 -32°; hydrogen bond N14-H···O7 2.04 Å | 0.5 |
| 3 | C1-C2-N5-C6 -58°; C2-N5-C6-O7 -7°; N5-C6-N8-C9 28°; O12-C13-N14-H30 -146°; hydrogen bond N14-H···O7 2.09 Å | 7.8 |